Conformers, computed (gas phase, atoms numbered as in the SMILES, hydrogens last, ±0.4 kJ/mol)

**C=C[C@@H](CN)OC/C=C/NC(C)=O**

| conformer | shape | energy above the lowest (kJ/mol) |
| --- | --- | --- |
| 1 | C1-C2-C3-C4 116°; C2-C3-C4-N5 61°; C3-C4-N5-H20 51°; C2-C3-O6-C7 65°; C3-O6-C7-C8 68° | 0.0 |
| 2 | C1-C2-C3-C4 118°; C2-C3-C4-N5 -177°; C3-C4-N5-H20 -62°; C2-C3-O6-C7 71°; C3-O6-C7-C8 175° | 0.4 |
| 3 | C1-C2-C3-C4 109°; C2-C3-C4-N5 -180°; C3-C4-N5-H20 -53°; C2-C3-O6-C7 95°; C3-O6-C7-C8 -65° | 3.9 |
| 4 | C1-C2-C3-C4 118°; C2-C3-C4-N5 63°; C3-C4-N5-H20 -66°; C2-C3-O6-C7 75°; C3-O6-C7-C8 82° | 7.4 |
| 5 | C1-C2-C3-C4 -103°; C2-C3-C4-N5 -58°; C3-C4-N5-H20 61°; C2-C3-O6-C7 79°; C3-O6-C7-C8 -174° | 10.3 |

**C=C[C@@H](CN)OC/C=C\NC(C)=O**

| conformer | shape | energy above the lowest (kJ/mol) |
| --- | --- | --- |
| 1 | C1-C2-C3-C4 118°; C2-C3-C4-N5 -179°; C3-C4-N5-H20 68°; C2-C3-O6-C7 72°; C3-O6-C7-C8 179°; hydrogen bond N10-H···O6 1.99 Å | 0.0 |
| 2 | C1-C2-C3-C4 105°; C2-C3-C4-N5 179°; C3-C4-N5-H20 63°; C2-C3-O6-C7 70°; C3-O6-C7-C8 69° | 1.5 |
| 3 | C1-C2-C3-C4 108°; C2-C3-C4-N5 59°; C3-C4-N5-H20 -180°; C2-C3-O6-C7 67°; C3-O6-C7-C8 69° | 3.6 |
| 4 | C1-C2-C3-C4 119°; C2-C3-C4-N5 -176°; C3-C4-N5-H20 -63°; C2-C3-O6-C7 74°; C3-O6-C7-C8 -177°; hydrogen bond N10-H···O6 1.99 Å | 7.1 |
| 5 | C1-C2-C3-C4 116°; C2-C3-C4-N5 -177°; C3-C4-N5-H20 -69°; C2-C3-O6-C7 67°; C3-O6-C7-C8 171°; hydrogen bond N10-H···O6 1.99 Å | 8.8 |